**Effects of one substituent, computed (isolated molecules, 298.15 K, ±2 kJ/mol)**

Bond dissociation enthalpy

substituent	molecule	product	bond dissociation enthalpy (kJ/mol)
4-methoxyphenyl	COc1ccc(C[SiH2]CC#N)cc1	COc1ccc(C[SiH]CC#N)cc1 + [H]	389.7
hydroxymethyl	N#CC[SiH2]CCO	N#CC[SiH]CCO + [H]	391.2
2-thienyl	N#CC[SiH2]Cc1cccs1	N#CC[SiH]Cc1cccs1 + [H]	390.1
4-fluorophenyl	N#CC[SiH2]Cc1ccc(F)cc1	N#CC[SiH]Cc1ccc(F)cc1 + [H]	390.4
H	C[SiH2]CC#N	C[SiH]CC#N + [H]	392.5
carbamoyl	N#CC[SiH2]CC(N)=O	N#CC[SiH]CC(N)=O + [H]	393.0
nitro	N#CC[SiH2]C[N+](=O)[O-]	N#CC[SiH]C[N+](=O)[O-] + [H]	392.8

Deprotonation enthalpy

substituent	molecule	product	deprotonation enthalpy (kJ/mol)
acetyl	CC(=O)CC#CCC(C)(C)C	CC(=O)[CH-]C#CCC(C)(C)C	1471.4
carbamoyl	CC(C)(C)CC#CCC(N)=O	CC(C)(C)CC#C[CH-]C(N)=O	1493.5
nitro	CC(C)(C)CC#CC[N+](=O)[O-]	CC(C)(C)CC#C[CH-][N+](=O)[O-]	1428.2
carboxy	CC(C)(C)CC#CCC(=O)O	CC(C)(C)CC#C[CH-]C(=O)O	1469.1
formyl	CC(C)(C)CC#CCC=O	CC(C)(C)CC#C[CH-]C=O	1455.1
cyano	CC(C)(C)CC#CCC#N	CC(C)(C)CC#C[CH-]C#N	1473.4
methoxycarbonyl	COC(=O)CC#CCC(C)(C)C	COC(=O)[CH-]C#CCC(C)(C)C	1483.3
methylsulfonyl	CC(C)(C)CC#CCS(C)(=O)=O	CC(C)(C)CC#C[CH-]S(C)(=O)=O	1470.7

substituent	molecule	product	deprotonation enthalpy (kJ/mol)
formyl	NCC(C=O)NC(=O)c1ccccc1	NC[C-](C=O)NC(=O)c1ccccc1	1441.9
acetyl	CC(=O)C(CN)NC(=O)c1ccccc1	CC(=O)[C-](CN)NC(=O)c1ccccc1	1473.7
methylsulfonyl	CS(=O)(=O)C(CN)NC(=O)c1ccccc1	CS(=O)(=O)[C-](CN)NC(=O)c1ccccc1	1524.3
carbamoyl	NCC(NC(=O)c1ccccc1)C(N)=O	NC[C-](NC(=O)c1ccccc1)C(N)=O	1535.4
methoxycarbonyl	COC(=O)C(CN)NC(=O)c1ccccc1	COC(=O)[C-](CN)NC(=O)c1ccccc1	1496.3
nitro	NCC(NC(=O)c1ccccc1)[N+](=O)[O-]	NC[C-](NC(=O)c1ccccc1)[N+](=O)[O-]	1432.8
carboxy	NCC(NC(=O)c1ccccc1)C(=O)O	NC[C-](NC(=O)c1ccccc1)C(=O)O	1503.6
cyano	N#CC(CN)NC(=O)c1ccccc1	N#C[C-](CN)NC(=O)c1ccccc1	1499.7